Geometry and vibrations, computed (isolated molecules, Å, at the energy minimum)

NC[C@@H](CC=O)CC1CCC1, C9H17NO

Harmonic vibrations (cm^-1): 40, 48, 84, 104, 118, 165, 172, 215, 258, 320, 329, 342, 411, 487, 530, 537, 636, 774, 786, 800, 860, 884, 901, 913, 938, 958, 974, 975, 993, 1023, 1051, 1066, 1108, 1136, 1143, 1180, 1185, 1202, 1226, 1243, 1258, 1265, 1272, 1275, 1293, 1301, 1329, 1353, 1374, 1378, 1410, 1426, 1436, 1482, 1487, 1490, 1492, 1511, 1518, 1672, 1764, 2933, 2975, 3001, 3032, 3043, 3046, 3050, 3053, 3061, 3068, 3086, 3111, 3114, 3121, 3131, 3500, 3588
Zero-point energy: 158.4 kcal/mol
Entropy at 298.15 K (vibrations below 60 cm^-1 counted as 60): 457.5 J/(mol K)
Rotational constants (GHz): 2.204, 0.522, 0.470

28
NC[C@@H](CC=O)CC1CCC1
N 1.471 -2.689 0.825
C 1.276 -1.361 0.249
C 0.028 -0.684 0.816
C 0.009 -0.739 2.356
C 1.231 -0.101 2.952
O 2.243 -0.716 3.207
C -0.112 0.750 0.305
C -0.309 0.846 -1.193
C -1.580 0.217 -1.812
C -1.641 1.416 -2.784
C -0.749 2.199 -1.797
H 1.914 -2.603 1.731
H 2.101 -3.227 0.246
H 2.138 -0.698 0.399
H 1.148 -1.476 -0.827
H -0.838 -1.262 0.482
H -0.881 -0.220 2.717
H -0.027 -1.778 2.678
H 1.193 0.987 3.135
H 0.766 1.337 0.595
H -0.974 1.216 0.794
H 0.573 0.487 -1.726
H -1.512 -0.785 -2.231
H -2.404 0.249 -1.098
H -2.619 1.827 -3.025
H -1.110 1.198 -3.709
H -1.353 2.758 -1.081
H 0.018 2.854 -2.203

COc1cccc2c1[C@@H](CN)[C@@H](CSc1ccccc1CO)[C@@H]2N, C19H24N2O2S

Harmonic vibrations (cm^-1): 18, 23, 36, 53, 68, 83, 98, 112, 118, 126, 146, 179, 184, 201, 213, 237, 246, 273, 283, 292, 296, 310, 323, 341, 348, 381, 387, 430, 444, 466, 476, 493, 528, 543, 559, 576, 590, 614, 638, 684, 698, 713, 747, 749, 761, 774, 785, 818, 825, 834, 856, 882, 888, 894, 916, 939, 955, 973, 983, 997, 998, 1021, 1058, 1061, 1069, 1083, 1090, 1095, 1105, 1132, 1146, 1151, 1160, 1177, 1181, 1183, 1189, 1195, 1206, 1213, 1215, 1228, 1246, 1272, 1280, 1298, 1301, 1312, 1320, 1329, 1342, 1367, 1374, 1381, 1385, 1414, 1425, 1434, 1477, 1477, 1479, 1496, 1504, 1506, 1513, 1516, 1521, 1527, 1616, 1639, 1640, 1649, 1654, 1658, 3012, 3015, 3017, 3023, 3044, 3050, 3057, 3065, 3091, 3106, 3111, 3157, 3176, 3183, 3184, 3196, 3206, 3207, 3216, 3487, 3490, 3578, 3582, 3756
Zero-point energy: 254.1 kcal/mol
Entropy at 298.15 K (vibrations below 60 cm^-1 counted as 60): 662.9 J/(mol K)
Rotational constants (GHz): 0.335, 0.148, 0.136

48
COc1cccc2c1[C@@H](CN)[C@@H](CSc1ccccc1CO)[C@@H]2N
C -2.683 -3.386 2.245
O -1.803 -2.657 1.412
C -2.360 -1.983 0.370
C -3.711 -2.020 0.029
C -4.174 -1.282 -1.065
C -3.315 -0.506 -1.829
C -1.969 -0.479 -1.474
C -1.491 -1.198 -0.390
C -0.004 -1.025 -0.208
C 0.760 -2.278 -0.637
N 0.486 -2.609 -2.038
C 0.259 0.243 -1.059
C 1.644 0.388 -1.654
S 2.977 0.573 -0.439
C 2.483 2.024 0.455
C 1.942 3.129 -0.200
C 1.582 4.264 0.516
C 1.777 4.309 1.891
C 2.327 3.210 2.540
C 2.681 2.058 1.843
C 3.254 0.873 2.582
O 2.379 -0.244 2.600
C -0.849 0.278 -2.143
N -1.276 1.590 -2.606
H -3.182 -4.184 1.692
H -3.433 -2.731 2.691
H -2.067 -3.818 3.027
H -4.411 -2.608 0.603
H -5.226 -1.323 -1.309
H -3.672 0.074 -2.668
H 0.233 -0.844 0.843
H 0.500 -3.081 0.058
H 1.832 -2.097 -0.537
H 1.002 -3.436 -2.306
H -0.496 -2.836 -2.146
H 0.064 1.102 -0.409
H 1.682 1.229 -2.347
H 1.911 -0.507 -2.217
H 1.806 3.108 -1.272
H 1.158 5.113 -0.003
H 1.501 5.190 2.453
H 2.475 3.235 3.612
H 4.221 0.594 2.153
H 3.420 1.145 3.622
H 2.319 -0.548 1.687
H -0.512 -0.281 -3.020
H -0.541 2.045 -3.131
H -1.498 2.185 -1.816

COc1cccc2c1[C@@H](CN)[C@H](CSc1ccccc1CO)[C@H]2N, C19H24N2O2S

Harmonic vibrations (cm^-1): 14, 22, 32, 58, 63, 75, 86, 91, 104, 117, 148, 161, 177, 202, 218, 230, 242, 251, 281, 294, 300, 311, 319, 342, 354, 357, 418, 440, 471, 489, 497, 502, 520, 528, 542, 573, 588, 611, 628, 658, 683, 692, 748, 749, 759, 768, 788, 814, 832, 837, 846, 878, 893, 894, 925, 940, 964, 973, 978, 984, 1005, 1026, 1050, 1057, 1066, 1084, 1089, 1099, 1121, 1137, 1144, 1153, 1173, 1177, 1182, 1186, 1192, 1207, 1209, 1214, 1219, 1227, 1234, 1252, 1282, 1297, 1299, 1311, 1323, 1326, 1334, 1357, 1375, 1381, 1396, 1420, 1425, 1436, 1461, 1476, 1477, 1493, 1501, 1505, 1512, 1512, 1517, 1522, 1615, 1637, 1638, 1647, 1657, 1659, 2999, 3010, 3022, 3023, 3030, 3045, 3055, 3065, 3091, 3105, 3107, 3155, 3175, 3184, 3187, 3197, 3206, 3210, 3218, 3490, 3500, 3584, 3586, 3756
Zero-point energy: 253.8 kcal/mol
Entropy at 298.15 K (vibrations below 60 cm^-1 counted as 60): 670.5 J/(mol K)
Rotational constants (GHz): 0.442, 0.124, 0.107

48
COc1cccc2c1[C@@H](CN)[C@H](CSc1ccccc1CO)[C@H]2N
C 3.629 3.677 2.588
O 2.883 2.864 1.703
C 2.238 1.790 2.243
C 2.298 1.443 3.593
C 1.604 0.326 4.061
C 0.840 -0.455 3.205
C 0.797 -0.098 1.864
C 1.491 1.000 1.368
C 1.270 1.148 -0.124
C 2.489 1.562 -0.943
N 3.622 0.678 -0.671
C 0.740 -0.249 -0.494
C -0.049 -0.334 -1.788
S -1.606 0.624 -1.819
C -2.808 -0.650 -1.497
C -3.446 -0.670 -0.258
C -4.402 -1.639 0.030
C -4.724 -2.591 -0.927
C -4.108 -2.555 -2.174
C -3.155 -1.587 -2.485
C -2.558 -1.543 -3.871
O -2.924 -0.380 -4.591
C 0.006 -0.751 0.760
N -0.149 -2.185 0.928
H 4.045 4.476 1.983
H 4.439 3.115 3.056
H 2.990 4.103 3.364
H 2.880 2.029 4.288
H 1.670 0.075 5.111
H 0.298 -1.320 3.557
H 0.483 1.894 -0.293
H 2.706 2.615 -0.753
H 2.240 1.466 -2.003
H 3.958 0.845 0.270
H 4.389 0.894 -1.293
H 1.626 -0.884 -0.620
H -0.307 -1.370 -2.006
H 0.547 0.032 -2.624
H -3.187 0.077 0.480
H -4.884 -1.647 0.996
H -5.461 -3.352 -0.711
H -4.381 -3.280 -2.929
H -2.935 -2.386 -4.446
H -1.470 -1.637 -3.824
H -2.534 0.364 -4.119
H -1.000 -0.322 0.773
H -0.822 -2.553 0.268
H 0.732 -2.659 0.771